Calculated reaction energies (isolated molecules, 298.15 K, ±0.5 kcal/mol):

| reaction | reaction enthalpy (kcal/mol) | ΔG (kcal/mol) |
| --- | --- | --- |
| CC(C)(C)CBr + methylamine, CN → CC(C)(CN)CBr + methane, C | -4.9 | -2.9 |